**Calculated bond dissociation enthalpies (isolated molecules, 298.15 K, from a machine-learned potential, ±0.6 kcal/mol)**

**O=C(CC1CC1)ON=Cc1ccco1**

| bond | radicals formed | bond dissociation enthalpy (kcal/mol) |
| --- | --- | --- |
| C-C | O=[C]ON=Cc1ccco1 + [CH2]C1CC1 | 89.1 |
| C-C | [CH2]C(=O)ON=Cc1ccco1 + [CH]1CC1 | 94.7 |
| C-O | O=[C]CC1CC1 + [O]N=Cc1ccco1 | 72.4 |
| N-O | [O]C(=O)CC1CC1 + [N]=Cc1ccco1 | 53.2 |
| C-C | [CH]=NOC(=O)CC1CC1 + [c]1ccco1 | 120.9 |
| C-H | O=C([CH]C1CC1)ON=Cc1ccco1 + [H] (hydrogen atom) | 91.4 |
| C-H | O=C(C[C]1CC1)ON=Cc1ccco1 + [H] (hydrogen atom) | 107.6 |
| C-H | O=C(CC1[CH]C1)ON=Cc1ccco1 + [H] (hydrogen atom) | 109.3 |
| C-H | O=C(CC1CC1)ON=[C]c1ccco1 + [H] (hydrogen atom) | 105.6 |
| C-H | O=C(CC1CC1)ON=Cc1[c]cco1 + [H] (hydrogen atom) | 120.9 |
| C-H | O=C(CC1CC1)ON=Cc1c[c]co1 + [H] (hydrogen atom) | 120.3 |
| C-H | O=C(CC1CC1)ON=Cc1cc[c]o1 + [H] (hydrogen atom) | 119.9 |

**CC(C)C1CCCC(F)N1**

| bond | radicals formed | bond dissociation enthalpy (kcal/mol) |
| --- | --- | --- |
| C-C | [CH3] (methyl radical) + C[CH]C1CCCC(F)N1 | 87.4 |
| C-C | C[CH]C (isopropyl radical) + FC1CCC[CH]N1 | 82.0 |
| C-F | CC(C)C1CCC[CH]N1 + [F] (fluorine atom) | 114.7 |
| C-H | [CH2]C(C)C1CCCC(F)N1 + [H] (hydrogen atom) | 101.1 |
| C-H | C[C](C)C1CCCC(F)N1 + [H] (hydrogen atom) | 96.1 |
| C-H | CC(C)[C]1CCCC(F)N1 + [H] (hydrogen atom) | 92.5 |
| C-H | CC(C)C1[CH]CCC(F)N1 + [H] (hydrogen atom) | 99.9 |
| C-H | CC(C)C1C[CH]CC(F)N1 + [H] (hydrogen atom) | 99.5 |
| C-H | CC(C)C1CC[CH]C(F)N1 + [H] (hydrogen atom) | 100.7 |
| C-H | CC(C)C1CCC[C](F)N1 + [H] (hydrogen atom) | 97.2 |
| N-H | CC(C)C1CCCC(F)[N]1 + [H] (hydrogen atom) | 98.0 |

**CC(=O)OCC(=O)C=CC[N+](=O)[O-]**

| bond | radicals formed | bond dissociation enthalpy (kcal/mol) |
| --- | --- | --- |
| C-C | [CH3] (methyl radical) + O=[C]OCC(=O)C=CC[N+](=O)[O-] | 96.7 |
| C-O | C[C]=O (acetyl radical) + [O]CC(=O)C=CC[N+](=O)[O-] | 100.1 |
| C-O | CC([O])=O + [CH2]C(=O)C=CC[N+](=O)[O-] | 80.8 |
| C-C | [CH2]OC(C)=O + O=[C]C=CC[N+](=O)[O-] | 82.6 |
| C-C | CC(=O)OC[C]=O + [CH]=CC[N+](=O)[O-] | 96.6 |
| C-C | [CH]=CC(=O)COC(C)=O + [CH2][N+](=O)[O-] | 99.6 |
| C-H | [CH2]C(=O)OCC(=O)C=CC[N+](=O)[O-] + [H] (hydrogen atom) | 98.9 |
| C-H | CC(=O)O[CH]C(=O)C=CC[N+](=O)[O-] + [H] (hydrogen atom) | 89.3 |
| C-H | CC(=O)OCC(=O)[C]=CC[N+](=O)[O-] + [H] (hydrogen atom) | 108.9 |
| C-H | CC(=O)OCC(=O)C=[C]C[N+](=O)[O-] + [H] (hydrogen atom) | 110.3 |
| C-H | CC(=O)OCC(=O)C=C[CH][N+](=O)[O-] + [H] (hydrogen atom) | 83.2 |
| C-N | [CH2]C=CC(=O)COC(C)=O + O=[N+][O-] | 42.4 |